Computed enthalpies of isomers of C14H26N2 (gas phase, 298.15 K, from a machine-learned potential, ±1.1 kJ/mol):

{"isomer": "C[C@@H]1C[C@@]23CCC[C@H]2N[C@H](C(C)(C)C)[C@@H]3N1", "delta_h_relative_to_the_lowest_isomer_listed_kj_per_mol": 202}
{"isomer": "C[C@@H]1C[C@@]23CCC[C@H]2N[C@@H](C(C)(C)C)[C@H]3N1", "delta_h_relative_to_the_lowest_isomer_listed_kj_per_mol": 11}
{"isomer": "C[C@@H]1C[C@@]23CCC[C@H]2N[C@H](C(C)(C)C)[C@H]3N1", "delta_h_relative_to_the_lowest_isomer_listed_kj_per_mol": 2}
{"isomer": "C[C@@H]1C[C@]23CCC[C@@H]2N[C@@H](C(C)(C)C)[C@@H]3N1", "delta_h_relative_to_the_lowest_isomer_listed_kj_per_mol": 0}